House of single atoms of Si, Si16, calculated

Start (Å):
Si (-4.25, 0.02, -0.03); Si (-2.29, -0.05, -0.01); Si (-0.21, -0.01, 0.08); Si (1.62, 0.06, 0.01); Si (3.71, 0.00, 0.14); Si (4.18, 1.42, -0.05); Si (4.13, 3.34, -0.08); Si (4.21, 5.31, 0.04); Si (3.08, 6.79, 0.07); Si (1.53, 8.13, 0.07); Si (0.26, 9.45, 0.07); Si (-1.15, 8.59, 0.01); Si (-2.67, 7.18, 0.07); Si (-3.91, 5.68, 0.01); Si (-4.17, 3.86, -0.11); Si (-4.20, 1.92, -0.01)

Relaxed: Si16
Energy released: 3628 kJ/mol, ±2%